A distorted molecule: calculated forces (meV/Å, ±9) and positions (Å); atoms in the order of the SMILES, hydrogens last

CN(/C=C\C1CCC1)CF:

Energy above the relaxed shape: 428 meV

atom	Fx (meV/Å)	Fy (meV/Å)	Fz (meV/Å)	x (Å)	y (Å)	z (Å)
C1	-222	1419	638	-0.664	-0.131	1.976
N2	264	-399	-1092	0.451	0.815	1.937
C3	-691	-198	918	1.155	1.025	0.724
C4	-116	-126	-1967	0.922	0.573	-0.504
C5	1232	-790	4106	-0.089	-0.390	-1.110
C6	-2264	1809	-1415	-1.324	0.097	-1.742
C7	-731	-785	517	-1.241	-1.064	-2.764
C8	1878	-22	-3317	0.235	-1.124	-2.344
C9	-873	678	796	1.207	0.945	3.102
F10	576	-685	38	1.956	-0.167	3.407
H11	152	-389	-183	-0.373	-1.167	1.946
H12	32	-284	-419	-1.169	0.070	2.937
H13	72	-344	152	-1.346	0.142	1.166
H14	285	288	169	1.961	1.721	0.836
H15	-239	-295	670	1.544	1.042	-1.296
H16	57	805	-720	-0.340	-1.175	-0.335
H17	353	-11	-9	-2.251	0.204	-1.162
H18	-119	-851	479	-1.146	1.076	-2.272
H19	206	176	-96	-1.517	-0.881	-3.797
H20	539	732	-27	-1.821	-1.965	-2.440
H21	-783	-618	887	0.849	-0.473	-3.059
H22	-39	-186	341	0.753	-2.076	-2.339
H23	111	-47	-396	0.551	1.097	3.976
H24	319	122	-69	1.872	1.791	3.010

Bond to hydrogen, length, relaxed length, force on H away from its neighbour:
C1–H11 1.077 1.092 421
C1–H12 1.104 1.089 -431
C1–H13 1.094 1.086 -243
C3–H14 1.071 1.083 419
C4–H15 1.111 1.084 -736
C5–H16 1.131 1.089 -1064
C6–H17 1.099 1.089 -304
C6–H18 1.127 1.090 -983
C7–H19 1.085 1.086 69
C7–H20 1.119 1.089 -876
C8–H21 1.145 1.091 -1325
C8–H22 1.084 1.088 146
C9–H23 1.103 1.088 -386
C9–H24 1.080 1.086 298